Calculated geometry and vibrations (isolated molecules, Å, at the energy minimum)

**O=C(N[C@]1(/N=C/c2ccccc2)CCCOC1)n1cnnn1, C14H16N6O2**

38
O=C(N[C@]1(/N=C/c2ccccc2)CCCOC1)n1cnnn1
H -0.7944 -2.0936 5.5967
C -1.9476 2.6496 -4.4092
H 1.1205 2.6677 -2.9731
N -3.4287 -0.7422 4.4295
N -0.3008 0.0924 -0.3739
H 3.5496 -1.4872 0.9215
C 0.0827 2.4107 -3.1430
H 1.8534 -1.3910 -1.6160
C -0.6161 2.9854 -4.1993
C -2.5804 1.7396 -3.5625
C 3.2240 -1.0203 -0.0160
C 2.1256 -1.8436 -0.6608
H 2.0289 -0.0943 2.1327
C 1.7013 0.3130 1.1720
C 0.9202 -1.9066 0.2680
H 1.1855 -2.4630 1.1676
H 0.0683 -2.3966 -0.2032
N -1.4479 -1.1263 3.8091
H -2.3602 0.4575 -1.8467
H -0.1235 3.6897 -4.8541
H -2.4941 3.0932 -5.2295
C -1.8852 1.1658 -2.5102
H 1.4097 1.3542 1.3068
O 2.7675 0.2999 0.2454
N -2.6281 -0.5853 3.4381
H -3.6166 1.4808 -3.7278
H 4.0861 -0.9137 -0.6699
H 2.4887 -2.8508 -0.8677
O 0.7268 -1.6814 3.4040
C 0.2286 0.9150 -1.1914
H -1.4095 -0.2263 1.5900
N -2.8076 -1.3812 5.4657
C 0.4879 -0.4986 0.6952
C -0.5454 1.5005 -2.2938
C -0.2754 -1.1578 2.9752
C -1.5854 -1.6078 5.0577
H 1.2733 1.2191 -1.1229
N -0.4816 -0.5664 1.7960

Vibrational wavenumbers, cm⁻¹: 24, 35, 39, 50, 72, 88, 106, 127, 140, 176, 191, 216, 239, 265, 283, 322, 342, 363, 404, 411, 452, 461, 485, 500, 533, 549, 595, 623, 626, 652, 693, 704, 723, 768, 769, 776, 861, 864, 872, 884, 891, 897, 928, 941, 951, 969, 997, 1012, 1017, 1021, 1022, 1026, 1042, 1047, 1058, 1097, 1100, 1128, 1147, 1174, 1177, 1191, 1197, 1200, 1230, 1233, 1250, 1257, 1281, 1321, 1331, 1336, 1347, 1352, 1363, 1388, 1401, 1410, 1428, 1440, 1486, 1487, 1493, 1500, 1503, 1514, 1532, 1542, 1630, 1652, 1696, 1804, 2996, 3033, 3047, 3057, 3093, 3095, 3106, 3113, 3118, 3173, 3186, 3197, 3207, 3212, 3307, 3582
Zero-point energy: 797.0 kJ/mol
Entropy at 298.15 K (vibrations below 60 cm^-1 counted as 60): 586.3 J/(mol K)
Rotational constants (GHz): 0.423, 0.155, 0.120

**O=C(N[C@]1(/N=C\c2ccccc2)CCCOC1)n1cnnn1, C14H16N6O2**

38
O=C(N[C@]1(/N=C\c2ccccc2)CCCOC1)n1cnnn1
H -2.9111 -1.8909 0.1933
H 0.9164 -3.7758 -2.3272
C 0.3430 -2.8614 -2.2683
H -2.4518 2.1289 1.1066
N 3.3975 -0.3798 -1.8294
H 1.0747 -2.0980 -4.1364
H -0.9866 4.0951 0.9152
C -0.3189 -0.7501 -3.2145
O 0.1964 1.7808 3.0373
C -0.5384 3.1339 1.1693
N 2.3938 0.0704 -1.1667
C -1.1924 -1.4342 -1.0681
C -2.0687 -1.2041 0.1158
H -1.5338 1.9779 -0.3844
O 0.9554 -1.5534 1.6156
H -1.2653 3.2233 3.1979
H 0.5603 0.8971 -0.2988
C -1.1261 -0.5079 -2.1100
C 1.0837 -0.6997 0.7728
C -1.4466 1.9996 0.7038
H -0.2649 -0.0223 -4.0115
C -0.4776 -2.6278 -1.1691
H -0.5394 -3.3552 -0.3704
N 3.8643 -1.5414 -1.2810
H -0.3002 -0.1778 3.1029
N 0.3165 0.3667 0.5237
C -0.7099 0.7515 2.7211
C -0.9438 0.6427 1.2037
C 3.0946 -1.7777 -0.2494
C -0.3193 3.0475 2.6693
N 2.1824 -0.7952 -0.1529
H -1.6870 0.9342 3.1794
H 0.4067 3.7834 3.0065
H 3.1481 -2.6052 0.4324
N -2.0017 -0.3384 1.0453
H -1.7092 0.4018 -2.0538
C 0.4287 -1.9210 -3.2888
H 0.4300 3.0825 0.6687

Vibrational wavenumbers, cm⁻¹: 23, 43, 54, 67, 82, 98, 107, 111, 131, 184, 194, 226, 251, 286, 303, 321, 374, 390, 408, 420, 460, 476, 497, 513, 546, 564, 584, 598, 628, 652, 703, 716, 722, 757, 762, 781, 861, 863, 869, 880, 894, 896, 914, 926, 949, 967, 970, 990, 1005, 1010, 1016, 1025, 1042, 1050, 1065, 1095, 1098, 1100, 1149, 1166, 1176, 1195, 1198, 1213, 1225, 1226, 1245, 1251, 1284, 1310, 1322, 1328, 1338, 1353, 1356, 1387, 1397, 1412, 1418, 1439, 1478, 1487, 1492, 1500, 1504, 1513, 1528, 1568, 1624, 1647, 1706, 1816, 2984, 3024, 3044, 3049, 3088, 3090, 3104, 3116, 3156, 3178, 3180, 3193, 3200, 3212, 3305, 3584
Zero-point energy: 797.1 kJ/mol
Entropy at 298.15 K (vibrations below 60 cm^-1 counted as 60): 576.3 J/(mol K)
Rotational constants (GHz): 0.475, 0.256, 0.215

**O=C(NC1(/N=C/c2ccsn2)CCNCC1)[C@H]1C[C@@H]2CCN[C@@H]2C1, C17H25N5OS**

49
O=C(NC1(/N=C/c2ccsn2)CCNCC1)[C@H]1C[C@@H]2CCN[C@@H]2C1
C 1.6475 -1.6239 4.8963
H -0.6760 -0.0414 -3.9785
H 1.0327 0.3045 4.1924
N 1.7410 -2.2023 3.5591
N 1.7584 -1.1262 -3.9191
H 1.0601 -0.2646 1.6048
C -0.4366 -0.3694 0.0559
H 0.0893 -2.3676 -3.9271
H -3.0272 6.2099 -1.0501
C -1.7852 1.8380 -2.2498
C -2.0771 4.2659 -1.4707
H 2.7669 -0.6481 -2.1052
H 2.2729 -3.0620 3.5483
C 0.0860 -0.7276 1.4301
H 1.3294 1.5112 -3.7171
N 0.5107 0.0896 -0.8101
C 2.4594 -0.1865 -3.0564
H -0.8807 0.6956 2.7980
H -2.3395 0.9875 -2.6406
H -1.8852 -0.6385 2.2333
C 1.5563 1.0049 -2.7788
C 0.2254 0.5936 -2.1481
H -0.6851 -2.7221 1.2398
C -2.5694 3.0596 -2.0386
H 1.0792 -2.6631 1.0616
H 2.3703 -1.8940 -4.1590
H 1.3123 -2.3490 5.6512
C 0.5831 -0.5585 4.6860
H -1.2829 -1.5996 4.3095
H 3.3629 0.1518 -3.5626
H 0.7774 -2.1343 -2.3151
C 0.5553 -1.6350 -3.2695
N -3.8433 3.0617 -2.4009
N -0.5448 1.8311 -1.9711
H -1.3183 -0.8719 -2.5466
H 0.1280 -0.2199 5.6149
O -1.6024 -0.5417 -0.2616
H 2.6084 -1.2198 5.2112
C -0.4274 -1.2359 3.7427
H 2.0448 1.7283 -2.1227
C 0.2289 -2.2457 1.6009
C -3.0716 5.1999 -1.4228
H -0.0318 -3.3864 3.4445
C -0.4161 -0.4921 -3.0189
H -1.0628 4.3987 -1.1337
S -4.4965 4.5275 -2.0680
C -0.8806 -0.3681 2.5593
C 0.3607 -2.4198 3.1106
H 1.3928 0.3558 -0.4076

Vibrational wavenumbers, cm⁻¹: 12, 18, 26, 45, 50, 73, 82, 94, 101, 131, 161, 191, 196, 220, 240, 260, 278, 301, 319, 352, 367, 388, 398, 425, 472, 484, 488, 490, 513, 533, 556, 575, 592, 609, 670, 678, 709, 739, 752, 770, 788, 806, 811, 825, 834, 836, 846, 853, 874, 902, 906, 910, 916, 942, 946, 958, 967, 980, 990, 1007, 1010, 1016, 1032, 1046, 1056, 1066, 1075, 1076, 1102, 1109, 1131, 1156, 1162, 1163, 1183, 1188, 1204, 1216, 1223, 1233, 1234, 1255, 1269, 1282, 1290, 1306, 1308, 1320, 1322, 1328, 1330, 1340, 1355, 1359, 1361, 1364, 1391, 1396, 1406, 1417, 1433, 1440, 1449, 1474, 1483, 1486, 1493, 1495, 1505, 1505, 1514, 1524, 1532, 1537, 1695, 1738, 2940, 2957, 2960, 2998, 3044, 3046, 3049, 3050, 3055, 3056, 3080, 3084, 3088, 3091, 3102, 3104, 3108, 3114, 3122, 3136, 3240, 3257, 3538, 3538, 3625
Zero-point energy: 1100.7 kJ/mol
Entropy at 298.15 K (vibrations below 60 cm^-1 counted as 60): 643.1 J/(mol K)
Rotational constants (GHz): 0.268, 0.121, 0.092

**O=C(NC1(/N=C\c2ccsn2)CCNCC1)[C@H]1C[C@H]2CCN[C@@H]2C1, C17H25N5OS**

49
O=C(NC1(/N=C\c2ccsn2)CCNCC1)[C@H]1C[C@H]2CCN[C@@H]2C1
H 1.7465 -1.2170 -2.5107
N 2.3704 -3.9203 -2.3135
C -2.2058 0.9961 1.5719
H -1.2318 0.9585 -1.3555
H 2.2279 2.9856 3.5038
C 2.3921 -1.5062 -1.6759
C -3.3680 2.9239 -1.3266
H 0.0637 -3.2623 0.1495
H -2.4256 0.0273 2.0112
C -0.8473 0.9644 0.8091
C 3.1951 -2.7443 -2.0680
C 2.6037 0.2334 1.6466
H -5.1620 3.7660 -0.3194
O -0.5591 -1.3301 1.4866
C -1.0705 1.6897 -0.5605
H -2.1342 3.2820 0.3912
H 2.2342 0.3447 3.8294
H -0.2193 2.3113 -0.8395
H 0.8761 -5.0547 -1.4126
C 2.3767 2.2286 2.7517
H -3.3751 2.2534 -2.1873
H -0.0656 -2.7737 -1.5417
C 2.3850 0.8695 2.8994
H -3.3549 0.5902 -0.1790
C -4.7146 2.7967 -0.5310
H 3.3267 -1.6633 2.3563
H 1.7936 -3.7547 -3.1304
C 1.4827 -1.7701 -0.4692
H -4.3037 2.7717 1.4772
C -2.3526 2.4570 -0.2991
C 1.5078 -4.2010 -1.1686
N -4.4421 2.0827 0.7462
C -0.2727 -0.4430 0.7008
H -2.1737 1.7392 2.3715
H 2.1486 -4.4937 -0.3369
N 0.6184 -0.6083 -0.3175
H 3.7790 -2.5322 -2.9633
H -0.1011 1.5211 1.3838
N 2.3312 -2.0824 0.6783
H 0.9513 0.2365 -0.7517
N 2.7754 1.0463 0.6143
C 2.7474 -1.2443 1.5335
H -5.4360 2.2215 -1.1092
C -3.1623 1.4426 0.4870
S 2.6582 2.6045 1.1197
H 3.0502 -0.6648 -1.4481
H -3.2000 3.9358 -1.6901
H 3.8976 -2.9917 -1.2710
C 0.6383 -3.0220 -0.7428

Vibrational wavenumbers, cm⁻¹: 14, 23, 38, 51, 61, 74, 81, 106, 111, 120, 135, 170, 202, 236, 248, 253, 270, 307, 329, 336, 360, 377, 406, 437, 472, 482, 495, 511, 538, 554, 565, 581, 605, 629, 651, 660, 681, 692, 720, 752, 774, 795, 801, 809, 816, 826, 849, 858, 871, 880, 884, 903, 919, 922, 940, 952, 968, 976, 984, 987, 1000, 1009, 1014, 1028, 1042, 1051, 1088, 1112, 1127, 1132, 1137, 1147, 1151, 1165, 1186, 1190, 1201, 1209, 1210, 1238, 1246, 1262, 1272, 1281, 1287, 1296, 1301, 1313, 1320, 1346, 1347, 1350, 1357, 1369, 1369, 1372, 1380, 1389, 1392, 1404, 1406, 1443, 1463, 1477, 1489, 1494, 1498, 1499, 1502, 1505, 1510, 1518, 1532, 1540, 1706, 1737, 2974, 2992, 3020, 3033, 3036, 3039, 3049, 3050, 3050, 3057, 3064, 3081, 3084, 3092, 3099, 3100, 3105, 3118, 3122, 3138, 3229, 3251, 3492, 3496, 3610
Zero-point energy: 1099.6 kJ/mol
Entropy at 298.15 K (vibrations below 60 cm^-1 counted as 60): 641.1 J/(mol K)
Rotational constants (GHz): 0.302, 0.156, 0.122

**O=C(N[C@@]1(O)C[C@H](OC(F)(F)F)C1)[C@H]1CCOCO1, C10H14F3NO5**

33
O=C(N[C@@]1(O)C[C@H](OC(F)(F)F)C1)[C@H]1CCOCO1
F -4.2416 0.5985 2.4403
F -4.0349 1.4577 4.4043
H 1.9251 -2.7605 -1.5562
O 0.1519 -1.3897 -4.0595
C -3.4510 1.3391 3.2272
H 0.1581 -0.0286 3.4632
O 0.5599 0.1807 -2.3908
H -2.0602 0.3188 1.3998
O 1.8016 1.4046 2.0165
H 0.1980 -2.3644 -1.5339
C 0.5527 -0.0884 -3.7743
H -0.9338 2.5575 1.0274
C -0.1665 -0.1134 2.4284
H -0.3722 2.5073 2.7221
O 2.2117 -0.9743 0.5241
N 0.5989 0.5704 0.1723
H 2.4153 0.6708 1.8787
H 2.5013 -0.4427 -2.0826
C 1.1573 -2.1254 -1.9952
H -0.1363 -1.1454 2.0946
C 0.5640 0.9533 1.5723
H -0.1688 0.5847 -4.2233
C 1.4875 -0.6641 -1.7247
C 1.0641 -2.3258 -3.4970
H 0.1262 1.1140 -0.5308
H 2.0493 -2.1939 -3.9606
C -1.4486 0.6916 2.2188
F -3.3874 2.5527 2.6620
C 1.4692 -0.3693 -0.2399
H 0.6891 -3.3128 -3.7513
C -0.5980 1.9157 1.8384
O -2.2434 0.7917 3.4032
H 1.5616 0.0894 -4.1735

Vibrational wavenumbers, cm⁻¹: 20, 24, 31, 56, 71, 88, 109, 146, 173, 201, 233, 266, 288, 306, 329, 370, 405, 426, 438, 472, 479, 490, 503, 515, 533, 563, 579, 624, 633, 680, 687, 703, 783, 833, 845, 864, 894, 901, 926, 947, 983, 1005, 1023, 1036, 1050, 1065, 1095, 1102, 1113, 1120, 1161, 1179, 1188, 1205, 1218, 1222, 1237, 1263, 1269, 1281, 1286, 1297, 1304, 1315, 1321, 1342, 1372, 1392, 1403, 1418, 1424, 1443, 1467, 1478, 1499, 1508, 1523, 1555, 1726, 2966, 2996, 3000, 3060, 3086, 3094, 3103, 3124, 3132, 3158, 3160, 3169, 3621, 3736
Zero-point energy: 674.3 kJ/mol
Entropy at 298.15 K (vibrations below 60 cm^-1 counted as 60): 561.4 J/(mol K)
Rotational constants (GHz): 0.677, 0.158, 0.142

**O=C(N[C@]1(O)CCO[C@H](Br)C1)N[C@@]12CCCC[C@@H]1NCCC2, C15H26BrN3O3**

48
O=C(N[C@]1(O)CCO[C@H](Br)C1)N[C@@]12CCCC[C@@H]1NCCC2
H -0.8486 2.2465 -2.2850
C 2.2623 0.3074 3.0928
H -3.7973 2.3418 0.1317
C 3.4918 -0.0230 3.9222
C 3.6424 -2.1731 3.0730
H -3.4169 2.4982 -1.5812
H -0.3769 -1.3952 2.0489
H 0.3484 -0.5028 -4.5721
C -3.1141 2.0061 -0.6478
H -0.1588 1.0880 -4.0537
H 2.7552 -1.6695 1.1944
N -0.6853 -0.3694 -0.1096
C 1.4916 -0.9654 2.7721
C 0.4704 -0.2431 0.6094
C 0.0434 -0.3532 -2.4538
H -2.4670 -1.1261 -1.6867
H 1.9027 -2.9581 2.0809
N -3.2061 0.5467 -0.7261
O 1.5121 0.2143 0.1678
H 0.4648 -0.8685 4.4135
C -0.6995 1.7952 -1.3024
H -4.1657 0.2658 -0.8774
C -1.7713 -0.3282 -4.1953
Br 4.8995 -3.4177 2.2781
H -1.9025 -1.4125 -4.1283
C -0.3202 0.0202 -3.8874
H -3.7437 0.0707 -3.3904
C -0.8879 0.2743 -1.4129
O 4.3245 -0.9661 3.2514
H 1.0690 -0.0713 -2.2230
C -2.3538 -0.0393 -1.7659
O 0.9649 -1.5480 3.9518
C -2.7053 0.3533 -3.2010
H -0.0251 -1.4389 -2.3398
C -1.6856 2.4052 -0.3099
H -2.0297 -0.0391 -5.2145
H -1.5982 3.4923 -0.3140
H 4.1093 0.8581 4.0722
H -1.5413 -0.4078 0.4271
H 0.3289 1.9964 -1.0060
H -2.6439 1.4349 -3.3322
N 0.3368 -0.6939 1.9189
H 2.5546 0.7818 2.1590
H 3.3752 -2.6119 4.0351
H -1.4494 2.0665 0.7012
H 3.2065 -0.4236 4.9002
H 1.6075 0.9924 3.6383
C 2.4322 -2.0106 2.1764

Vibrational wavenumbers, cm⁻¹: 20, 23, 50, 64, 103, 118, 136, 152, 170, 180, 189, 210, 236, 251, 271, 288, 309, 330, 333, 343, 347, 369, 395, 423, 439, 444, 452, 484, 490, 500, 510, 543, 572, 583, 606, 624, 666, 734, 774, 780, 784, 794, 806, 830, 861, 873, 878, 888, 897, 902, 923, 963, 974, 980, 998, 1008, 1012, 1028, 1040, 1063, 1074, 1079, 1089, 1105, 1118, 1144, 1146, 1156, 1161, 1166, 1180, 1185, 1206, 1209, 1213, 1237, 1244, 1257, 1271, 1291, 1293, 1306, 1311, 1335, 1338, 1341, 1356, 1372, 1375, 1379, 1380, 1387, 1389, 1394, 1400, 1404, 1418, 1421, 1472, 1481, 1487, 1490, 1492, 1495, 1496, 1501, 1506, 1509, 1514, 1521, 1538, 1750, 2975, 3012, 3017, 3020, 3028, 3032, 3036, 3040, 3040, 3054, 3068, 3070, 3076, 3082, 3083, 3088, 3091, 3111, 3113, 3125, 3135, 3138, 3530, 3543, 3583, 3805
Zero-point energy: 1102.3 kJ/mol
Entropy at 298.15 K (vibrations below 60 cm^-1 counted as 60): 613.8 J/(mol K)
Rotational constants (GHz): 0.463, 0.095, 0.086